**Bond dissociation enthalpy by substituent (calculated, gas phase, 298.15 K, ±2 kJ/mol)**

| substituent | molecule | product | bond dissociation enthalpy (kJ/mol) |
| --- | --- | --- | --- |
| vinyl | C=CCNC(=O)NCC=C | [CH2]C=C + C=CCNC([NH])=O | 316.9 |
| methylthio | C=CCNC(=O)NCSC | C=CCNC([NH])=O + [CH2]SC | 352.3 |
| acetyl | C=CCNC(=O)NCC(C)=O | C=CCNC([NH])=O + [CH2]C(C)=O | 360.9 |
| dimethylamino | C=CCNC(=O)NCN(C)C | C=CCNC([NH])=O + [CH2]N(C)C | 364.5 |
| carbamoyl | C=CCNC(=O)NCC(N)=O | C=CCNC([NH])=O + [CH2]C(N)=O | 375.0 |
| trifluoromethyl | C=CCNC(=O)NCC(F)(F)F | C=CCNC([NH])=O + [CH2]C(F)(F)F | 385.2 |
| hydroxymethyl | C=CCNC(=O)NCCO | C=CCNC([NH])=O + [CH2]CO | 389.3 |
| methylsulfonyl | C=CCNC(=O)NCS(C)(=O)=O | C=CCNC([NH])=O + [CH2]S(C)(=O)=O | 399.1 |

| substituent | molecule | product | bond dissociation enthalpy (kJ/mol) |
| --- | --- | --- | --- |
| ethyl | CCCC(=O)Nc1cccc(-c2ccccc2)c1 | CCCC(=O)[N]c1cccc(-c2ccccc2)c1 + [H] | 402.5 |
| bromo | O=C(CBr)Nc1cccc(-c2ccccc2)c1 | O=C(CBr)[N]c1cccc(-c2ccccc2)c1 + [H] | 407.7 |
| vinyl | C=CCC(=O)Nc1cccc(-c2ccccc2)c1 | C=CCC(=O)[N]c1cccc(-c2ccccc2)c1 + [H] | 407.8 |
| mercapto | O=C(CS)Nc1cccc(-c2ccccc2)c1 | O=C(CS)[N]c1cccc(-c2ccccc2)c1 + [H] | 407.9 |
| aminomethyl | NCCC(=O)Nc1cccc(-c2ccccc2)c1 | NCCC(=O)[N]c1cccc(-c2ccccc2)c1 + [H] | 412.0 |
| formyl | O=CCC(=O)Nc1cccc(-c2ccccc2)c1 | O=CCC(=O)[N]c1cccc(-c2ccccc2)c1 + [H] | 414.6 |
| ethynyl | C#CCC(=O)Nc1cccc(-c2ccccc2)c1 | C#CCC(=O)[N]c1cccc(-c2ccccc2)c1 + [H] | 415.3 |
| methoxy | COCC(=O)Nc1cccc(-c2ccccc2)c1 | COCC(=O)[N]c1cccc(-c2ccccc2)c1 + [H] | 417.9 |

| substituent | molecule | product | bond dissociation enthalpy (kJ/mol) |
| --- | --- | --- | --- |
| tert-butyl | CC(C)(C)c1cccnc1C(N)=O | CC(C)(C)c1[c]ccnc1C(N)=O + [H] | 458.5 |
| methoxy | COc1cccnc1C(N)=O | COc1[c]ccnc1C(N)=O + [H] | 468.1 |
| H | 2-carbamoylpyridine, NC(=O)c1ccccn1 | NC(=O)c1c[c]ccn1 + [H] | 469.8 |
| benzyl | NC(=O)c1ncccc1Cc1ccccc1 | NC(=O)c1ncc[c]c1Cc1ccccc1 + [H] | 470.4 |
| methylthio | CSc1cccnc1C(N)=O | CSc1[c]ccnc1C(N)=O + [H] | 472.7 |
| mercapto | NC(=O)c1ncccc1S | NC(=O)c1ncc[c]c1S + [H] | 473.1 |
| methoxycarbonyl | COC(=O)c1cccnc1C(N)=O | COC(=O)c1[c]ccnc1C(N)=O + [H] | 474.7 |
| formyl | NC(=O)c1ncccc1C=O | NC(=O)c1ncc[c]c1C=O + [H] | 480.3 |